Conformers, computed (isolated molecules, atoms numbered as in the SMILES, hydrogens last, ±0.004 eV):

**NC(=O)[C@H](N)C(=O)OCCl**

{"conformer": "1", "shape": "H11-N1-C2-O3 -4°; N1-C2-C4-N5 -25°; C2-C4-N5-H14 -84°; C2-C4-C6-O7 91°; C4-C6-O8-C9 175°", "relative_energy_ev": 0.000}
{"conformer": "2", "shape": "H11-N1-C2-O3 -180°; N1-C2-C4-N5 -21°; C2-C4-N5-H14 -79°; C2-C4-C6-O7 -117°; C4-C6-O8-C9 176°", "relative_energy_ev": 0.038}
{"conformer": "3", "shape": "H11-N1-C2-O3 3°; N1-C2-C4-N5 173°; C2-C4-N5-H14 35°; C2-C4-C6-O7 -70°; C4-C6-O8-C9 -176°; hydrogen bond N1-H···O7 2.17 Å", "relative_energy_ev": 0.059}
{"conformer": "4", "shape": "H11-N1-C2-O3 -4°; N1-C2-C4-N5 -22°; C2-C4-N5-H14 -85°; C2-C4-C6-O7 93°; C4-C6-O8-C9 176°", "relative_energy_ev": 0.060}
{"conformer": "5", "shape": "H11-N1-C2-O3 166°; N1-C2-C4-N5 30°; C2-C4-N5-H14 -144°; C2-C4-C6-O7 129°; C4-C6-O8-C9 -178°", "relative_energy_ev": 0.061}

17
NC(=O)[C@H](N)C(=O)OCCl conformer 1, 0.000 eV
N -2.6796 -0.8679 -0.4205
C -1.3990 -0.9499 -0.0119
O -0.8125 -1.9841 0.2374
C -0.7217 0.4201 0.1707
N -1.3441 1.4419 -0.6510
C 0.7535 0.2308 -0.1287
O 1.2373 0.3800 -1.2165
O 1.4422 -0.1236 0.9739
C 2.8017 -0.4174 0.7684
Cl 3.7936 1.0545 0.8451
H -3.1834 -1.7175 -0.5921
H -3.0385 0.0256 -0.7068
H -0.8361 0.6752 1.2238
H -0.9447 1.3981 -1.5823
H -1.1310 2.3603 -0.2875
H 2.9577 -0.8661 -0.2052
H 3.1046 -1.0601 1.5833

17
NC(=O)[C@H](N)C(=O)OCCl conformer 2, 0.038 eV
N 1.2596 -2.3642 -0.3935
C 0.5361 -1.3731 -0.9477
O -0.3511 -1.5285 -1.7632
C 0.9449 0.0325 -0.5007
N 1.6708 0.0255 0.7614
C -0.2917 0.9096 -0.4878
O -0.4841 1.8716 -1.1713
O -1.1495 0.4736 0.4760
C -2.3007 1.2538 0.6562
Cl -1.9865 2.5841 1.7954
H 1.9695 -2.1376 0.2793
H 1.0762 -3.3105 -0.6693
H 1.5948 0.4280 -1.2800
H 1.0224 -0.0749 1.5327
H 2.1599 0.9000 0.8918
H -3.0501 0.6131 1.1000
H -2.6205 1.6966 -0.2792

17
NC(=O)[C@H](N)C(=O)OCCl conformer 3, 0.059 eV
N 1.9292 -1.2944 0.6234
C 1.6121 -0.0225 0.9390
O 1.9432 0.5279 1.9686
C 0.8483 0.7775 -0.1521
N 0.3959 2.0687 0.3042
C -0.2544 -0.0694 -0.7391
O -0.0640 -1.0238 -1.4477
O -1.4812 0.3340 -0.3486
C -2.5518 -0.4639 -0.7986
Cl -2.7780 -1.8737 0.2518
H 2.4288 -1.8391 1.3016
H 1.5651 -1.7278 -0.2065
H 1.5665 0.9058 -0.9655
H 1.0943 2.4230 0.9479
H -0.4475 1.9556 0.8511
H -3.4392 0.1497 -0.7276
H -2.3674 -0.8278 -1.8020

17
NC(=O)[C@H](N)C(=O)OCCl conformer 4, 0.060 eV
N -2.2082 1.6674 -0.4901
C -1.1069 0.9466 -0.7798
O -0.3956 1.1199 -1.7475
C -0.8328 -0.1907 0.2211
N -1.4721 0.0491 1.5026
C 0.6737 -0.3433 0.3377
O 1.3338 0.2130 1.1720
O 1.1656 -1.1967 -0.5814
C 2.5689 -1.3334 -0.5904
Cl 3.3372 -0.0354 -1.5157
H -2.4353 2.4492 -1.0754
H -2.6777 1.5060 0.3827
H -1.2416 -1.0932 -0.2324
H -0.8594 0.6271 2.0674
H -1.5937 -0.8204 2.0025
H 2.7788 -2.2689 -1.0907
H 2.9654 -1.2963 0.4174

**NC(=O)COC(=O)[C@H](N)C1CC1**

{"conformer": "1", "shape": "H13-N1-C2-O3 -179°; N1-C2-C4-O5 2°; C2-C4-O5-C6 -88°; C4-O5-C6-O7 -12°; O5-C6-C8-N9 -84°", "relative_energy_ev": 0.000}
{"conformer": "2", "shape": "H13-N1-C2-O3 3°; N1-C2-C4-O5 -1°; C2-C4-O5-C6 87°; C4-O5-C6-O7 15°; O5-C6-C8-N9 48°", "relative_energy_ev": 0.005}
{"conformer": "3", "shape": "H13-N1-C2-O3 -1°; N1-C2-C4-O5 -2°; C2-C4-O5-C6 179°; C4-O5-C6-O7 1°; O5-C6-C8-N9 -165°", "relative_energy_ev": 0.035}
{"conformer": "4", "shape": "H13-N1-C2-O3 -2°; N1-C2-C4-O5 2°; C2-C4-O5-C6 -178°; C4-O5-C6-O7 2°; O5-C6-C8-N9 -147°", "relative_energy_ev": 0.045}
{"conformer": "5", "shape": "H13-N1-C2-O3 -169°; N1-C2-C4-O5 55°; C2-C4-O5-C6 -89°; C4-O5-C6-O7 6°; O5-C6-C8-N9 -147°; hydrogen bond N1-H···O7 2.08 Å", "relative_energy_ev": 0.048}

**NC(=O)COC(=O)[C@H](N)CO**

{"conformer": "1", "shape": "H12-N1-C2-O3 176°; N1-C2-C4-O5 0°; C2-C4-O5-C6 88°; C4-O5-C6-O7 5°; O5-C6-C8-N9 164°; hydrogen bond N1-H···O11 2.06 Å", "relative_energy_ev": 0.000}
{"conformer": "2", "shape": "H12-N1-C2-O3 -9°; N1-C2-C4-O5 -166°; C2-C4-O5-C6 67°; C4-O5-C6-O7 9°; O5-C6-C8-N9 -166°; hydrogen bond O11-H···N9 2.22 Å", "relative_energy_ev": 0.187}

**N[C@H](Br)C(=O)OCC=O**

{"conformer": "1", "shape": "H10-N1-C2-Br3 -58°; N1-C2-C4-O5 28°; C2-C4-O6-C7 -176°; C4-O6-C7-C8 69°; O6-C7-C8-O9 -179°", "relative_energy_ev": 0.000}
{"conformer": "2", "shape": "H10-N1-C2-Br3 64°; N1-C2-C4-O5 -140°; C2-C4-O6-C7 177°; C4-O6-C7-C8 70°; O6-C7-C8-O9 -177°", "relative_energy_ev": 0.064}
{"conformer": "3", "shape": "H10-N1-C2-Br3 -57°; N1-C2-C4-O5 28°; C2-C4-O6-C7 -175°; C4-O6-C7-C8 -177°; O6-C7-C8-O9 2°", "relative_energy_ev": 0.076}
{"conformer": "4", "shape": "H10-N1-C2-Br3 63°; N1-C2-C4-O5 -139°; C2-C4-O6-C7 178°; C4-O6-C7-C8 -75°; O6-C7-C8-O9 0°", "relative_energy_ev": 0.090}
{"conformer": "5", "shape": "H10-N1-C2-Br3 -62°; N1-C2-C4-O5 -141°; C2-C4-O6-C7 178°; C4-O6-C7-C8 175°; O6-C7-C8-O9 -2°", "relative_energy_ev": 0.095}

15
N[C@H](Br)C(=O)OCC=O conformer 1, 0.000 eV
N 2.6018 -0.9679 -0.1252
C 1.2434 -1.2497 -0.2272
Br 0.5713 -1.6261 -2.1115
C 0.4237 -0.0500 0.1758
O 0.8037 1.0849 0.0623
O -0.7714 -0.4085 0.6552
C -1.6284 0.6952 0.9643
C -2.0803 1.4115 -0.2910
O -2.7922 2.3793 -0.2429
H 3.1964 -1.6963 -0.4854
H 2.8369 -0.0655 -0.5137
H 0.9500 -2.1506 0.2954
H -1.1289 1.4019 1.6234
H -2.4906 0.2647 1.4654
H -1.7353 0.9770 -1.2450

15
N[C@H](Br)C(=O)OCC=O conformer 2, 0.064 eV
N -0.2505 -1.1490 2.0691
C -0.7791 0.0971 1.7118
Br -2.7903 0.1522 1.5124
C -0.2757 0.5843 0.3761
O 0.0251 1.7218 0.1382
O -0.2063 -0.4174 -0.5151
C 0.1972 -0.0030 -1.8227
C 1.6517 0.4149 -1.8566
O 2.1653 0.8375 -2.8580
H -0.4119 -1.8546 1.3655
H -0.5781 -1.4660 2.9685
H -0.5962 0.8538 2.4629
H 0.0579 -0.8715 -2.4608
H -0.4231 0.8186 -2.1744
H 2.2139 0.2813 -0.9167

15
N[C@H](Br)C(=O)OCC=O conformer 3, 0.076 eV
N -2.2096 1.0208 1.5759
C -0.8430 0.8305 1.3842
Br 0.2856 2.5175 1.4776
C -0.5702 0.3257 -0.0105
O -1.2695 0.5679 -0.9572
O 0.5439 -0.4097 -0.0453
C 0.9249 -0.8381 -1.3422
C 2.1409 -1.7173 -1.2406
O 2.6744 -2.0402 -0.2139
H -2.4348 1.4618 2.4530
H -2.6403 1.4998 0.7976
H -0.3837 0.2125 2.1445
H 1.1488 0.0212 -1.9787
H 0.1163 -1.3930 -1.8227
H 2.5162 -2.0593 -2.2217

15
N[C@H](Br)C(=O)OCC=O conformer 4, 0.090 eV
N 1.6792 -1.8147 0.4894
C 0.4818 -1.4275 1.1135
Br -1.1227 -2.5409 0.6359
C 0.0821 -0.0125 0.7725
O -0.3656 0.7726 1.5601
O 0.3238 0.2613 -0.5226
C -0.0691 1.5605 -0.9286
C -1.5647 1.6820 -1.0965
O -2.3370 0.7815 -0.9115
H 1.6334 -1.7170 -0.5145
H 1.9463 -2.7562 0.7330
H 0.5332 -1.5272 2.1897
H 0.2668 2.3124 -0.2131
H 0.4133 1.7421 -1.8879
H -1.9008 2.6836 -1.4193

**N[C@H](Br)C(=O)OCS**

{"conformer": "1", "shape": "H9-N1-C2-Br3 70°; N1-C2-C4-O5 30°; C2-C4-O6-C7 -175°; C4-O6-C7-S8 77°; O6-C7-S8-H14 -80°", "relative_energy_ev": 0.000}
{"conformer": "2", "shape": "H9-N1-C2-Br3 -61°; N1-C2-C4-O5 -142°; C2-C4-O6-C7 177°; C4-O6-C7-S8 -77°; O6-C7-S8-H14 79°", "relative_energy_ev": 0.046}
{"conformer": "3", "shape": "H9-N1-C2-Br3 -57°; N1-C2-C4-O5 28°; C2-C4-O6-C7 -174°; C4-O6-C7-S8 -179°; O6-C7-S8-H14 -73°", "relative_energy_ev": 0.081}
{"conformer": "4", "shape": "H9-N1-C2-Br3 -61°; N1-C2-C4-O5 -139°; C2-C4-O6-C7 177°; C4-O6-C7-S8 176°; O6-C7-S8-H14 74°", "relative_energy_ev": 0.121}
{"conformer": "5", "shape": "H9-N1-C2-Br3 70°; N1-C2-C4-O5 29°; C2-C4-O6-C7 -176°; C4-O6-C7-S8 -180°; O6-C7-S8-H14 177°", "relative_energy_ev": 0.214}

14
N[C@H](Br)C(=O)OCS conformer 1, 0.000 eV
N -1.9449 -0.1552 1.6489
C -1.5150 -0.2925 0.3292
Br -1.4929 -2.1922 -0.3783
C -0.0733 0.1338 0.2006
O 0.7269 0.0374 1.0940
O 0.1867 0.6188 -1.0148
C 1.5649 0.9487 -1.2439
S 2.6042 -0.4801 -1.5529
H -1.2709 -0.5242 2.3050
H -2.8631 -0.5358 1.8125
H -2.1581 0.2065 -0.3838
H 1.9431 1.5172 -0.4011
H 1.5634 1.5475 -2.1471
H 2.7291 -0.8298 -0.2684

14
N[C@H](Br)C(=O)OCS conformer 2, 0.046 eV
N 0.9541 0.0477 -2.1300
C 1.0170 -0.8127 -1.0276
Br -0.1153 -2.4808 -1.1769
C 0.5376 -0.1720 0.2519
O 1.0453 -0.3587 1.3250
O -0.5208 0.6196 0.0342
C -1.0813 1.2051 1.2184
S -2.0852 0.0692 2.1772
H 1.2807 -0.3867 -2.9793
H 0.0333 0.4386 -2.2636
H 2.0088 -1.2167 -0.8753
H -0.2824 1.6129 1.8282
H -1.7364 1.9916 0.8620
H -1.0553 -0.5571 2.7558

14
N[C@H](Br)C(=O)OCS conformer 3, 0.081 eV
N 2.3550 0.8097 -0.9869
C 0.9899 0.9798 -0.7750
Br 0.4806 2.6397 0.2862
C 0.4432 -0.1386 0.0785
O 1.1028 -0.7428 0.8821
O -0.8512 -0.3503 -0.1720
C -1.4666 -1.3141 0.7015
S -3.1749 -1.5394 0.2402
H 2.7916 1.5870 -1.4552
H 2.8445 0.5610 -0.1389
H 0.4270 1.1200 -1.6883
H -1.3662 -0.9739 1.7275
H -0.9695 -2.2749 0.5936
H -3.6063 -0.3632 0.7068

14
N[C@H](Br)C(=O)OCS conformer 4, 0.121 eV
N -0.5177 0.3100 -2.1544
C 0.4500 -0.5423 -1.6155
Br -0.1319 -2.4727 -1.3932
C 0.8759 -0.1385 -0.2247
O 2.0090 -0.1668 0.1702
O -0.1806 0.2529 0.5023
C 0.1337 0.5977 1.8616
S -1.3329 1.1964 2.6830
H -0.8045 0.0425 -3.0832
H -1.3171 0.4253 -1.5491
H 1.3217 -0.6359 -2.2490
H 0.5487 -0.2722 2.3614
H 0.8668 1.4002 1.8734
H -1.9213 0.0034 2.8172